**Enthalpies of isomers, computed (isolated molecules, 298.15 K, machine-learned potential, ±0.18 kcal/mol)**

**C10H8N2O**

isomer	enthalpy above the lowest of these (kcal/mol)
N#C[C@H](C=O)/C=C/c1ccncc1	0.0
N#C[C@H](C=O)/C=C\c1ccncc1	2.4

**C6H10O2**

isomer	enthalpy above the lowest of these (kcal/mol)
CCC(=O)/C=C(/C)O	0.0
CCC(=O)/C=C(\C)O	10.1

**C5H10FNO**

isomer	enthalpy above the lowest of these (kcal/mol)
COCN(C)/C=C/F	0.0
COCN(C)/C=C\F	0.2